Bond lengths and angles, computed (isolated molecules, atoms numbered as in the SMILES, hydrogens last):

CC[C@H]1CC[C@@H]2CC[C@H](C(=O)C/C=N/O)[C@H]2c2c(C#N)n[nH]c21:

bond	length (Å)
C1-C2	1.525
C2-C3	1.530
C3-C4	1.535
C4-C5	1.528
C5-C6	1.523
C6-C7	1.532
C7-C8	1.540
C8-C9	1.553
C9-C10	1.514
C10=O11	1.211
C10-C12	1.515
C12-C13	1.488
C13=N14	1.272
N14-O15	1.403
C9-C16	1.527
C16-C17	1.496
C17:C18	1.416
C18-C19	1.427
C19#N20	1.158
C18:N21	1.337
N21:N22	1.333
N22:C23	1.355
C23-C3	1.499
C16-C6	1.537
C23:C17	1.383

angle	value (degrees)
C1-C2-C3	113.7
C2-C3-C4	111.9
C2-C3-C23	112.7
C4-C3-C23	110.2
C3-C4-C5	114.4
C4-C5-C6	117.5
C5-C6-C7	111.5
C5-C6-C16	116.3
C7-C6-C16	102.7
C6-C7-C8	106.4
C7-C8-C9	105.5
C8-C9-C10	111.1
C8-C9-C16	104.9
C10-C9-C16	113.9

CC[C@H]1CC[C@H]2CCC[C@H]3CCC[C@@H](C#N)[C@]32CC1:

bond	length (Å)
C1-C2	1.523
C2-C3	1.529
C3-C4	1.533
C4-C5	1.528
C5-C6	1.539
C6-C7	1.533
C7-C8	1.518
C8-C9	1.519
C9-C10	1.530
C10-C11	1.533
C11-C12	1.524
C12-C13	1.520
C13-C14	1.543
C14-C15	1.468
C15#N16	1.157
C14-C17	1.559
C17-C18	1.546
C18-C19	1.533
C19-C3	1.531
C17-C6	1.559
C17-C10	1.556

angle	value (degrees)
C1-C2-C3	113.9
C2-C3-C4	110.6
C2-C3-C19	110.6
C4-C3-C19	113.1
C3-C4-C5	115.9
C4-C5-C6	115.6
C5-C6-C7	109.5
C5-C6-C17	113.9
C7-C6-C17	115.1
C6-C7-C8	112.8
C7-C8-C9	110.0
C8-C9-C10	111.1
C9-C10-C11	110.5
C9-C10-C17	113.9